Bonds broken and formed (computed, isolated molecules, 298.15 K, bond dissociation enthalpies in kcal/mol, from a machine-learned potential, ±0.4 kcal/mol):

ClCC#CCCl + methane (C) -> chloromethane (CCl) + CC#CCCl; broken Cl-C in ClCC#CCCl 69.4, C-H in methane (C) 104.7; formed Cl-C in chloromethane (CCl) 83.6, C-H in CC#CCCl 91.2; ΔH 174.1 - 174.8 = -0.7 kcal/mol